Relaxed molecules, calculated positions (Å). Atoms in the order of the SMILES, hydrogens last

C=CO[C@H](/C=C\[SiH3])C1CCC1:

Bonds of each atom but hydrogen, with their lengths:
C1: C2 1.333, H12 1.078, H13 1.077
C2: C1 1.333, O3 1.359, H14 1.080
O3: C2 1.359, C4 1.427
C4: O3 1.427, C5 1.503, C8 1.512, H15 1.095
C5: C4 1.503, C6 1.338, H16 1.086
C6: C5 1.338, Si7 1.867, H17 1.087
Si7: C6 1.867, H18 1.480, H19 1.475, H20 1.474
C8: C4 1.512, C9 1.542, C11 1.544, H21 1.092
C9: C8 1.542, C10 1.545, H22 1.087, H23 1.090
C10: C9 1.545, C11 1.545, H24 1.088, H25 1.088
C11: C8 1.544, C10 1.545, H26 1.092, H27 1.088

C4 [C@H]: H15, C5, C8 anticlockwise seen from O3
C5=C6 Z: C4 and Si7 on the same side

atom x y z
C1 1.313 -2.659 1.126
C2 0.034 -2.380 0.877
O3 -0.490 -1.232 0.372
C4 0.437 -0.232 -0.048
C5 0.976 0.558 1.112
C6 0.328 0.767 2.264
Si7 -1.368 0.157 2.750
C8 -0.300 0.663 -1.019
C9 -0.695 0.097 -2.398
C10 -0.340 1.473 -3.005
C11 0.510 1.758 -1.747
H12 2.118 -1.959 0.973
H13 1.553 -3.633 1.519
H14 -0.756 -3.090 1.074
H15 1.261 -0.721 -0.578
H16 1.949 1.012 0.948
H17 0.841 1.387 2.995
H18 -1.745 0.914 3.964
H19 -2.382 0.433 1.715
H20 -1.383 -1.276 3.095
H21 -1.165 1.096 -0.512
H22 -1.708 -0.278 -2.522
H23 0.012 -0.670 -2.714
H24 -1.211 2.123 -3.046
H25 0.162 1.490 -3.970
H26 1.545 1.442 -1.894
H27 0.500 2.762 -1.329

CC(C)c1ccccn1:

Bonds of each atom but hydrogen, with their lengths:
C1: C2 1.526, H10 1.090, H11 1.089, H12 1.089
C2: C1 1.526, C3 1.527, C4 1.508, H13 1.093
C3: C2 1.527, H14 1.089, H15 1.088, H16 1.089
C4: C2 1.508, C5 1.394, N9 1.339
C5: C4 1.394, C6 1.388, H17 1.081
C6: C5 1.388, C7 1.388, H18 1.081
C7: C6 1.388, C8 1.390, H19 1.080
C8: C7 1.390, N9 1.333, H20 1.082
N9: C4 1.339, C8 1.333

atom x y z
C1 -1.420 -0.741 -1.668
C2 -1.194 0.300 -0.576
C3 -1.033 1.692 -1.183
C4 0.017 -0.056 0.250
C5 -0.081 -0.299 1.619
C6 1.062 -0.621 2.337
C7 2.273 -0.688 1.663
C8 2.278 -0.430 0.297
N9 1.185 -0.122 -0.402
H10 -2.301 -0.489 -2.259
H11 -1.564 -1.734 -1.245
H12 -0.555 -0.775 -2.329
H13 -2.058 0.305 0.093
H14 -1.911 1.954 -1.772
H15 -0.159 1.711 -1.831
H16 -0.900 2.448 -0.410
H17 -1.043 -0.234 2.108
H18 1.009 -0.815 3.399
H19 3.192 -0.934 2.175
H20 3.202 -0.473 -0.264

COC(=O)[C@H](Br)CCBr:

Bonds of each atom but hydrogen, with their lengths:
C1: O2 1.434, H10 1.083, H11 1.087, H12 1.087
O2: C1 1.434, C3 1.333
C3: O2 1.333, O4 1.204, C5 1.511
O4: C3 1.204
C5: C3 1.511, Br6 1.952, C7 1.514, H13 1.085
Br6: C5 1.952
C7: C5 1.514, C8 1.516, H14 1.091, H15 1.088
C8: C7 1.516, Br9 1.950, H16 1.085, H17 1.084
Br9: C8 1.950

C5 [C@H]: H13, Br6, C7 anticlockwise seen from C3

atom x y z
C1 0.864 2.751 0.752
O2 0.156 1.866 -0.127
C3 -0.131 0.675 0.399
O4 0.205 0.315 1.498
C5 -0.928 -0.171 -0.567
Br6 -2.782 0.419 -0.414
C7 -0.844 -1.652 -0.262
C8 0.564 -2.204 -0.362
Br9 1.304 -1.993 -2.154
H10 1.009 3.663 0.187
H11 0.275 2.937 1.646
H12 1.818 2.313 1.034
H13 -0.641 0.059 -1.588
H14 -1.191 -1.820 0.759
H15 -1.506 -2.187 -0.940
H16 0.578 -3.271 -0.168
H17 1.251 -1.698 0.307

COCCC(=N)OCCC#N:

Bonds of each atom but hydrogen, with their lengths:
C1: O2 1.412, H12 1.093, H13 1.085, H14 1.093
O2: C1 1.412, C3 1.413
C3: O2 1.413, C4 1.512, H15 1.095, H16 1.097
C4: C3 1.512, C5 1.504, H17 1.092, H18 1.090
C5: C4 1.504, N6 1.268, O7 1.353
N6: C5 1.268, H19 1.015
O7: C5 1.353, C8 1.422
C8: O7 1.422, C9 1.523, H20 1.086, H21 1.089
C9: C8 1.523, C10 1.463, H22 1.091, H23 1.088
C10: C9 1.463, N11 1.155
N11: C10 1.155

atom x y z
C1 0.044 3.578 1.424
O2 0.637 2.361 1.023
C3 0.048 1.259 1.683
C4 0.739 -0.013 1.247
C5 0.521 -0.370 -0.198
N6 0.202 0.383 -1.167
O7 0.725 -1.696 -0.375
C8 0.600 -2.182 -1.706
C9 -0.859 -2.331 -2.117
C10 -1.599 -3.202 -1.204
N11 -2.176 -3.889 -0.476
H12 -1.022 3.594 1.181
H13 0.549 4.375 0.888
H14 0.161 3.733 2.500
H15 0.150 1.377 2.767
H16 -1.023 1.213 1.450
H17 1.813 0.071 1.424
H18 0.379 -0.845 1.853
H19 0.150 1.342 -0.839
H20 1.099 -3.147 -1.701
H21 1.095 -1.502 -2.397
H22 -0.907 -2.754 -3.121
H23 -1.330 -1.351 -2.139

CC/C=C/[C@H]1C[C@H]1C(C)(C)C:

Bonds of each atom but hydrogen, with their lengths:
C1: C2 1.527, H12 1.089, H13 1.090, H14 1.091
C2: C1 1.527, C3 1.497, H15 1.093, H16 1.091
C3: C2 1.497, C4 1.335, H17 1.087
C4: C3 1.335, C5 1.477, H18 1.084
C5: C4 1.477, C6 1.512, C7 1.519, H19 1.083
C6: C5 1.512, C7 1.498, H20 1.080, H21 1.079
C7: C5 1.519, C6 1.498, C8 1.522, H22 1.085
C8: C7 1.522, C9 1.528, C10 1.531, C11 1.526
C9: C8 1.528, H23 1.091, H24 1.090, H25 1.091
C10: C8 1.531, H26 1.090, H27 1.092, H28 1.091
C11: C8 1.526, H29 1.087, H30 1.090, H31 1.091

C3=C4 E: C2 and C5 on opposite sides

atom x y z
C1 -3.097 -2.498 0.916
C2 -1.953 -2.206 1.884
C3 -1.476 -0.791 1.777
C4 -0.244 -0.431 1.410
C5 0.206 0.972 1.313
C6 1.681 1.306 1.318
C7 0.869 1.580 0.089
C8 1.066 0.928 -1.272
C9 -0.299 0.812 -1.949
C10 1.962 1.860 -2.093
C11 1.727 -0.447 -1.234
H12 -3.457 -3.520 1.027
H13 -2.774 -2.358 -0.116
H14 -3.936 -1.824 1.094
H15 -2.292 -2.402 2.904
H16 -1.119 -2.883 1.692
H17 -2.206 -0.015 1.995
H18 0.482 -1.209 1.202
H19 -0.437 1.664 1.842
H20 2.348 0.457 1.294
H21 2.025 2.135 1.917
H22 0.595 2.624 -0.025
H23 -0.197 0.417 -2.961
H24 -0.954 0.150 -1.382
H25 -0.781 1.789 -2.015
H26 2.113 1.460 -3.096
H27 2.939 1.974 -1.619
H28 1.512 2.849 -2.186
H29 1.101 -1.191 -0.747
H30 1.902 -0.787 -2.255
H31 2.693 -0.416 -0.727

O=c1cc([SiH3])oc2ccccc12:

Bonds of each atom but hydrogen, with their lengths:
O1: C2 1.223
C2: O1 1.223, C3 1.459, C12 1.473
C3: C2 1.459, C4 1.349, H13 1.080
C4: C3 1.349, Si5 1.877, O6 1.364
Si5: C4 1.877, H14 1.473, H15 1.471, H16 1.473
O6: C4 1.364, C7 1.366
C7: O6 1.366, C8 1.396, C12 1.391
C8: C7 1.396, C9 1.381, H17 1.079
C9: C8 1.381, C10 1.401, H18 1.080
C10: C9 1.401, C11 1.380, H19 1.079
C11: C10 1.380, C12 1.401, H20 1.081
C12: C2 1.473, C7 1.391, C11 1.401

atom x y z
O1 -0.109 2.799 -1.127
C2 0.122 1.745 -0.552
C3 1.221 1.571 0.392
C4 1.453 0.398 1.016
Si5 2.845 0.099 2.239
O6 0.683 -0.709 0.814
C7 -0.367 -0.636 -0.056
C8 -1.113 -1.805 -0.218
C9 -2.189 -1.793 -1.084
C10 -2.528 -0.631 -1.789
C11 -1.782 0.517 -1.619
C12 -0.686 0.529 -0.746
H13 1.863 2.417 0.590
H14 2.275 -0.300 3.537
H15 3.589 1.362 2.361
H16 3.715 -0.975 1.731
H17 -0.835 -2.688 0.336
H18 -2.772 -2.693 -1.216
H19 -3.372 -0.637 -2.462
H20 -2.013 1.432 -2.146